Isomers (calculated, gas phase, 298.15 K):

C14H25NO3 (±1.2 kJ/mol):

{"isomer": "COC(=O)[C@H]1C[C@H]2O[C@@H](C(C)(C)C)CCC[C@H]2N1", "relative_enthalpy_kj_per_mol": 0}
{"isomer": "COC(=O)[C@H]1C[C@H]2O[C@H](C(C)(C)C)CCC[C@@H]2N1", "relative_enthalpy_kj_per_mol": 11}
{"isomer": "COC(=O)[C@H]1C[C@H]2O[C@@H](C(C)(C)C)CCC[C@@H]2N1", "relative_enthalpy_kj_per_mol": 12}
{"isomer": "COC(=O)[C@H]1C[C@H]2O[C@H](C(C)(C)C)CCC[C@H]2N1", "relative_enthalpy_kj_per_mol": 13}

C11H18N4OS2 (±1.2 kJ/mol):

{"isomer": "C(CSc1nnon1)C[C@]12CCCS[C@H]1CCN2", "relative_enthalpy_kj_per_mol": 0}
{"isomer": "C(CSc1nnon1)C[C@]12CCCS[C@@H]1CCN2", "relative_enthalpy_kj_per_mol": 6}

C13H14F2O (±3 kJ/mol):

{"isomer": "C=C[C@H](O/C=C/C(F)F)c1ccc(C)cc1", "relative_enthalpy_kj_per_mol": 0}
{"isomer": "C=CO[C@H](/C=C/C(F)F)c1ccc(C)cc1", "relative_enthalpy_kj_per_mol": 4}
{"isomer": "COc1ccc(/C=C/[C@H]2C[C@@H]2C(F)F)cc1", "relative_enthalpy_kj_per_mol": 24}

C7H7NO2S (±0.9 kJ/mol):

{"isomer": "C/C(=C\\c1cccs1)[N+](=O)[O-]", "relative_enthalpy_kj_per_mol": 0}
{"isomer": "C/C(=C/c1cccs1)[N+](=O)[O-]", "relative_enthalpy_kj_per_mol": 16}

C20H23BrN2O (±1.4 kJ/mol):

{"isomer": "C#C[C@](C)(c1ccc2occc2c1Br)[C@]12CC[C@H]1CNC[C@H]2CN", "relative_enthalpy_kj_per_mol": 0}
{"isomer": "C#C[C@](C)(c1ccc2occc2c1Br)[C@]12CC[C@H]1CNC[C@@H]2CN", "relative_enthalpy_kj_per_mol": 12}
{"isomer": "C#C[C@](C)(c1ccc2occc2c1Br)[C@]12CC[C@@H]1CNC[C@H]2CN", "relative_enthalpy_kj_per_mol": 76}
{"isomer": "C#C[C@](C)(c1ccc2occc2c1Br)[C@@]12CC[C@H]1CNC[C@H]2CN", "relative_enthalpy_kj_per_mol": 104}

C8H13NOSi (±0.9 kJ/mol):

{"isomer": "C=C[C@H](CC#N)OC/C=C/[SiH3]", "relative_enthalpy_kj_per_mol": 0}
{"isomer": "C=C[C@H](CC#N)OC/C=C\\[SiH3]", "relative_enthalpy_kj_per_mol": 2}

C11H13ClFN6O2PSSi (±1.4 kJ/mol):

{"isomer": "C[Si](C)(C)C#Cc1cc(/N=N/[C@](F)(Cl)[P@@](CO)c2nnsn2)no1", "relative_enthalpy_kj_per_mol": 0}
{"isomer": "C[Si](C)(C)C#Cc1cc(/N=N/[C@](F)(Cl)[P@](CO)c2nnsn2)no1", "relative_enthalpy_kj_per_mol": 5}

C10H14N2S (±1 kJ/mol):

{"isomer": "C(=N\\[C@H]1CCCCN1)/c1cccs1", "relative_enthalpy_kj_per_mol": 0}
{"isomer": "C(=N/[C@H]1CCCCN1)/c1cccs1", "relative_enthalpy_kj_per_mol": 21}